**Bond lengths and angles of CP(C)[C@@H](CCc1nnno1)[C@@H]1CC[C@@](O)(Cl)CN(C=O)[C@H]1S (calculated, isolated molecules, atoms numbered as in the SMILES, hydrogens last)**

{"bond": "C1-P2", "length_angstrom": 1.838}
{"bond": "P2-C3", "length_angstrom": 1.838}
{"bond": "P2-C4", "length_angstrom": 1.866}
{"bond": "C4-C5", "length_angstrom": 1.539}
{"bond": "C5-C6", "length_angstrom": 1.538}
{"bond": "C6-C7", "length_angstrom": 1.482}
{"bond": "C7:N8", "length_angstrom": 1.298}
{"bond": "N8:N9", "length_angstrom": 1.380}
{"bond": "N9:N10", "length_angstrom": 1.246}
{"bond": "N10:O11", "length_angstrom": 1.429}
{"bond": "C4-C12", "length_angstrom": 1.545}
{"bond": "C12-C13", "length_angstrom": 1.536}
{"bond": "C13-C14", "length_angstrom": 1.530}
{"bond": "C14-C15", "length_angstrom": 1.516}
{"bond": "C15-O16", "length_angstrom": 1.377}
{"bond": "C15-Cl17", "length_angstrom": 1.830}
{"bond": "C15-C18", "length_angstrom": 1.526}
{"bond": "C18-N19", "length_angstrom": 1.450}
{"bond": "N19-C20", "length_angstrom": 1.355}
{"bond": "C20=O21", "length_angstrom": 1.219}
{"bond": "N19-C22", "length_angstrom": 1.440}
{"bond": "C22-S23", "length_angstrom": 1.834}
{"bond": "O11:C7", "length_angstrom": 1.326}
{"bond": "C22-C12", "length_angstrom": 1.545}
{"bond": "C1-H24", "length_angstrom": 1.092}
{"bond": "C1-H25", "length_angstrom": 1.090}
{"bond": "C1-H26", "length_angstrom": 1.089}
{"bond": "C3-H27", "length_angstrom": 1.089}
{"bond": "C3-H28", "length_angstrom": 1.090}
{"bond": "C3-H29", "length_angstrom": 1.091}
{"bond": "C4-H30", "length_angstrom": 1.095}
{"bond": "C5-H31", "length_angstrom": 1.091}
{"bond": "C5-H32", "length_angstrom": 1.093}
{"bond": "C6-H33", "length_angstrom": 1.087}
{"bond": "C6-H34", "length_angstrom": 1.088}
{"bond": "C12-H35", "length_angstrom": 1.096}
{"bond": "C13-H36", "length_angstrom": 1.092}
{"bond": "C13-H37", "length_angstrom": 1.090}
{"bond": "C14-H38", "length_angstrom": 1.089}
{"bond": "C14-H39", "length_angstrom": 1.091}
{"bond": "O16-H40", "length_angstrom": 0.968}
{"bond": "C18-H41", "length_angstrom": 1.088}
{"bond": "C18-H42", "length_angstrom": 1.088}
{"bond": "C20-H43", "length_angstrom": 1.098}
{"bond": "C22-H44", "length_angstrom": 1.089}
{"bond": "S23-H45", "length_angstrom": 1.338}

{"angle": "C1-P2-C3", "value_degrees": 98.4}
{"angle": "C1-P2-C4", "value_degrees": 99.0}
{"angle": "C3-P2-C4", "value_degrees": 99.0}
{"angle": "P2-C4-C5", "value_degrees": 112.1}
{"angle": "P2-C4-C12", "value_degrees": 110.5}
{"angle": "C5-C4-C12", "value_degrees": 115.5}
{"angle": "C4-C5-C6", "value_degrees": 117.1}
{"angle": "C5-C6-C7", "value_degrees": 109.7}
{"angle": "C6-C7-N8", "value_degrees": 127.5}
{"angle": "C6-C7-O11", "value_degrees": 119.5}
{"angle": "N8-C7-O11", "value_degrees": 112.9}
{"angle": "C7-N8-N9", "value_degrees": 104.0}
{"angle": "N8-N9-N10", "value_degrees": 112.3}
{"angle": "N9-N10-O11", "value_degrees": 106.9}